Enthalpies of isomers, computed (gas phase, 298.15 K, machine-learned potential, ±1.3 kJ/mol):

**C19H18N4**

| isomer | ΔH relative to the lowest isomer listed (kJ/mol) |
| --- | --- |
| C#Cc1ncc2cc(N(C)[C@H]3[C@H](C)[C@]3(C)C#N)cc(C=C)c2n1 | 0 |
| C#Cc1ncc2cc(N(C)[C@H]3[C@@H](C)[C@@]3(C)C#N)cc(C=C)c2n1 | 6 |
| C#Cc1ncc2cc(N(C)[C@H]3[C@@H](C)[C@]3(C)C#N)cc(C=C)c2n1 | 8 |
| C#Cc1ncc2cc(N(C)[C@H]3[C@H](C)[C@@]3(C)C#N)cc(C=C)c2n1 | 8 |

**C14H8FNO2**

| isomer | ΔH relative to the lowest isomer listed (kJ/mol) |
| --- | --- |
| C#Cc1c(/C=N/O)cc2cc(F)ccc2c1C=O | 0 |
| C#Cc1c(/C=N\O)cc2cc(F)ccc2c1C=O | 9 |